Calculated positions (Å), a relaxed molecule. Atoms in no particular order

H1: at (-2.635, 2.987, 0.816)
Cl2: at (4.199, -1.277, -3.135)
F3: at (-1.772, 3.065, 2.622)
C4: at (0.646, -0.488, -0.472)
C5: at (2.503, 0.333, -1.788)
C6: at (-1.311, -1.059, 1.123)
H7: at (2.367, -3.053, -1.898)
H8: at (1.142, 1.586, -0.709)
C9: at (2.094, -2.044, -1.631)
C10: at (-2.257, -0.212, 1.770)
H11: at (-3.051, -0.502, 2.437)
H12: at (3.094, 1.151, -2.171)
C13: at (-1.960, 1.057, 1.389)
H14: at (-3.539, 2.226, 2.150)
C15: at (2.838, -0.973, -2.113)
C16: at (-0.500, -0.242, 0.391)
C17: at (1.407, 0.572, -0.968)
H18: at (0.416, -2.627, -0.448)
C19: at (1.001, -1.796, -0.814)
H20: at (-1.237, -2.129, 1.199)
O21: at (-0.891, 1.053, 0.543)
C22: at (-2.555, 2.368, 1.707)

SMILES: FCc1ccc(-c2ccc(Cl)cc2)o1